Calculated positions (Å) and forces (eV/Å, ±0.009), distorted molecules. Atoms in the order of the SMILES, hydrogens last

C=C(C)[C@H](CF)CC=O

Energy above the relaxed shape: 0.549 eV

20
positions, forces
C -1.898 0.635 1.337 1.699 1.348 2.969
C -1.192 0.228 0.280 0.195 0.133 0.254
C -1.860 -0.326 -0.946 -0.047 -0.010 0.031
C 0.316 0.318 0.298 0.050 -0.008 -0.029
C 0.862 1.306 -0.722 -0.026 -0.004 -0.008
F 0.747 0.797 -2.017 -0.001 0.001 -0.003
C 0.969 -1.053 0.133 0.002 0.001 -0.012
C 2.410 -1.101 0.557 -0.004 0.002 0.000
O 3.018 -0.171 1.030 0.007 -0.002 0.004
H -2.978 0.580 1.345 0.015 0.075 0.176
H -1.318 1.114 2.395 -1.860 -1.536 -3.388
H -1.633 0.278 -1.823 0.006 0.017 0.001
H -1.508 -1.336 -1.162 0.001 0.000 0.011
H -2.938 -0.361 -0.811 -0.019 -0.005 -0.011
H 0.616 0.718 1.269 -0.023 -0.005 -0.005
H 1.918 1.494 -0.544 0.005 0.003 0.006
H 0.305 2.242 -0.690 0.009 -0.014 0.001
H 0.440 -1.804 0.730 -0.002 0.002 0.005
H 0.916 -1.402 -0.901 -0.002 -0.001 0.000
H 2.907 -2.078 0.420 -0.004 0.005 -0.005

C=C[C@H](OC/C=C/CO)[Si](C)(C)C

Energy above the relaxed shape: 8.430 eV

33
positions, forces
C 2.288 0.886 -1.936 3.762 4.803 -3.106
C 1.331 1.302 -1.197 -3.242 1.297 2.733
C 0.371 0.346 -0.591 -2.353 3.239 2.245
O 0.700 -0.944 -0.657 2.144 -3.057 0.785
C 1.770 -1.313 0.367 -0.114 -1.793 -4.449
C 1.094 -1.503 1.598 -0.231 0.530 5.657
C 1.539 -0.742 2.706 -6.489 -6.885 1.318
C 0.847 -1.070 4.304 -23.796 4.441 -27.579
O 0.179 0.224 4.676 -3.109 -1.625 -4.219
Si -1.397 0.439 -1.399 1.823 -0.359 -1.554
C -2.555 -0.551 -0.427 -2.211 -1.471 3.164
C -1.162 -0.294 -3.199 0.832 5.204 2.049
C -1.959 2.171 -1.455 -0.383 2.025 0.496
H 2.443 -0.045 -2.287 0.246 -3.179 -0.550
H 2.954 1.684 -2.488 -1.145 -1.574 1.283
H 1.060 2.350 -0.877 0.915 -0.966 -0.818
H 0.200 0.742 0.545 0.280 -0.900 -1.953
H 2.272 -2.256 -0.060 -1.197 0.914 0.617
H 2.588 -0.622 0.268 -0.069 0.878 0.696
H 0.256 -2.327 1.778 1.966 1.900 -0.744
H 2.254 -0.087 2.690 3.928 3.737 -0.382
H 1.389 -1.067 4.815 25.456 -1.436 23.854
H 0.225 -1.898 4.037 -0.473 -0.382 0.896
H -0.546 0.322 3.835 2.913 -0.073 3.660
H -2.657 -0.160 0.719 0.320 -0.700 -2.640
H -2.250 -1.629 -0.308 -0.015 1.016 -0.178
H -3.635 -0.632 -0.790 1.419 0.433 0.233
H -2.098 -0.245 -3.609 -2.215 0.186 -1.588
H -0.887 -1.224 -3.088 1.457 -5.026 0.483
H -0.381 0.241 -3.764 -0.587 -0.046 0.182
H -2.976 2.262 -1.920 0.733 -0.059 0.609
H -1.282 2.774 -2.118 -0.498 -0.387 0.748
H -1.971 2.638 -0.384 -0.070 -0.682 -1.949

O=CCC(=O)c1ccc(Cl)cc1

Energy above the relaxed shape: 0.902 eV

19
positions, forces
O -1.525 -1.481 -2.649 0.021 0.472 0.190
C -2.086 -1.348 -1.584 0.121 -1.230 -0.673
C -2.253 -0.069 -0.849 -1.647 2.701 -1.009
C -1.521 -0.052 0.476 -1.335 -1.824 -0.779
O -2.128 -0.467 1.443 0.206 0.516 0.596
C -0.083 0.145 0.452 -0.788 0.183 4.279
C 0.564 0.220 1.698 0.449 0.330 2.325
C 1.910 0.482 1.859 -1.094 0.179 -5.807
C 2.647 0.698 0.609 -1.212 -1.290 1.136
Cl 4.325 0.902 0.747 0.812 0.380 -0.075
C 2.053 0.509 -0.637 -1.263 0.289 2.969
C 0.657 0.252 -0.615 2.390 0.531 -5.585
H -2.522 -2.259 -1.140 -0.081 0.253 0.368
H -3.385 0.103 -0.685 1.770 -0.509 0.120
H -1.949 0.790 -1.521 -0.076 -1.059 0.643
H 0.026 0.125 2.649 -0.259 -0.144 -0.727
H 2.413 0.553 2.727 1.290 0.179 2.833
H 2.600 0.681 -1.506 0.629 -0.037 -1.331
H 0.211 0.148 -1.617 0.070 0.078 0.526

C/N=C(\Cc1ccncc1)C(=O)O

Energy above the relaxed shape: 1.794 eV

23
positions, forces
C 1.907 1.219 -1.594 -3.728 -1.429 4.199
N 1.698 -0.241 -1.446 0.914 0.493 -0.673
C 1.328 -0.831 -0.383 -0.297 2.304 0.221
C 0.855 -0.181 0.901 5.460 -0.279 1.359
C -0.486 0.159 0.874 -6.479 4.171 -0.236
C -0.993 1.569 0.747 5.997 -2.737 -0.009
C -2.259 1.876 0.622 -4.247 0.021 0.394
N -3.215 0.914 0.748 -0.156 -0.971 -0.028
C -2.827 -0.409 0.932 -1.091 6.141 -0.911
C -1.545 -0.736 0.962 3.601 -4.386 0.502
C 1.181 -2.272 -0.462 0.748 -2.305 -3.844
O 0.796 -2.988 0.383 -0.741 -0.909 2.430
O 1.497 -2.832 -1.704 -0.054 3.076 0.359
H 1.963 1.723 -0.602 0.442 -0.321 -0.585
H 2.679 1.444 -2.182 2.998 0.542 -2.284
H 0.987 1.611 -1.979 -0.469 0.203 -0.691
H 1.083 -0.860 1.750 -0.264 0.048 -0.586
H 1.522 0.705 1.130 -0.829 -0.743 -0.481
H -0.230 2.343 0.684 -0.086 -0.056 0.059
H -2.605 2.937 0.513 0.269 -1.245 0.024
H -3.614 -1.044 1.011 -1.924 -1.951 0.280
H -1.333 -1.873 1.088 -0.047 2.057 -0.220
H 1.658 -1.978 -2.249 -0.018 -1.724 0.723

CC(=O)C[C@H](N)CO

Energy above the relaxed shape: 3.166 eV

19
positions, forces
C 2.255 -1.975 0.062 1.087 13.815 7.928
C 0.942 -1.421 -0.251 -1.334 0.677 0.973
O 0.317 -2.101 -1.017 -1.863 -0.095 -1.283
C 0.338 -0.070 0.441 0.729 -3.327 -3.668
C -1.105 0.265 -0.020 3.041 0.773 0.867
N -0.986 0.656 -1.409 0.296 -2.051 -1.117
C -1.349 1.577 0.683 -5.185 -0.965 1.861
O -0.533 2.640 0.397 -0.663 -0.329 7.455
H 2.403 -1.807 1.319 -0.381 -1.075 -3.228
H 2.368 -2.825 -0.239 1.851 -9.186 -3.509
H 2.963 -1.045 -0.200 -0.730 -2.594 -0.103
H 0.506 -0.254 1.430 -0.303 -0.398 2.960
H 1.101 0.630 0.192 0.039 1.251 -0.482
H -1.828 -0.553 0.220 0.506 0.790 -0.046
H -1.913 0.752 -1.765 -0.797 0.440 -0.353
H -0.675 -0.213 -1.885 0.047 0.865 0.062
H -1.365 1.399 1.787 0.224 0.368 -0.799
H -2.553 1.709 0.437 2.544 0.678 0.447
H -0.449 2.673 -0.454 0.895 0.362 -7.966

O/N=C/CC(F)F

Energy above the relaxed shape: 1.069 eV

12
positions, forces
O 0.396 -1.947 2.090 0.019 0.117 -0.116
N -0.081 -0.723 1.610 -0.221 0.379 -0.067
C 0.508 -0.405 0.528 1.476 -2.033 -0.388
C 0.263 0.760 -0.272 -5.564 4.117 4.926
C -0.549 0.620 -1.468 0.406 -0.639 -1.369
F -0.832 1.802 -2.071 0.086 -0.087 0.320
F 0.293 -0.059 -2.295 -0.080 -0.536 -1.359
H -0.112 -2.069 2.895 -0.016 0.035 0.006
H 1.265 -1.052 0.093 0.087 -0.487 0.365
H 1.010 1.482 -0.341 1.723 0.646 -0.632
H -0.554 1.431 0.496 2.038 -1.593 -1.900
H -1.472 0.047 -1.389 0.047 0.083 0.214

C#CCBCP(C)C

Energy above the relaxed shape: 1.215 eV

20
positions, forces
C 0.227 1.626 2.485 -6.194 1.090 7.167
C 0.974 1.577 1.630 6.499 -0.811 -7.206
C 1.941 1.392 0.513 1.090 1.244 0.792
B 1.362 0.986 -0.868 -2.157 -0.549 0.794
C -0.167 0.585 -1.074 0.905 1.241 -1.861
P -0.288 -1.228 -1.281 -0.746 -0.287 1.850
C -0.022 -1.618 0.584 0.271 -4.211 -2.977
C -2.168 -1.311 -1.287 2.058 -3.711 5.077
H -0.449 1.848 3.303 0.487 -0.402 -0.653
H 2.579 2.342 0.348 -1.017 -1.166 0.326
H 2.737 0.658 0.800 -0.623 0.343 -0.152
H 2.052 0.841 -1.762 1.057 -0.044 -1.065
H -0.481 0.939 -2.108 0.312 -0.139 1.029
H -0.871 0.973 -0.353 -0.136 -0.025 0.361
H 1.028 -1.595 0.772 0.722 0.518 0.397
H -0.613 -1.050 1.196 -1.211 1.524 1.532
H -0.266 -2.753 0.728 0.139 1.953 -0.204
H -2.595 -0.766 -0.427 0.241 -0.193 -0.379
H -2.420 -2.441 -1.151 0.188 1.979 -0.429
H -2.499 -0.953 -2.135 -1.884 1.647 -4.396

C=C[C@H](S/C=C/CCl)C(=C)C

Energy above the relaxed shape: 6.143 eV

24
positions, forces
C 0.377 -3.250 1.744 0.238 5.032 -1.124
C -0.047 -2.497 0.637 -0.350 -14.091 3.713
C 0.155 -1.263 0.538 3.761 16.384 -2.458
S -1.485 -0.293 0.256 -0.134 -1.857 0.267
C -1.044 1.350 0.107 3.599 -5.386 -1.441
C -1.796 2.251 0.458 -8.041 7.810 5.315
C -1.615 3.737 0.250 4.549 -0.346 -0.593
Cl -1.302 4.747 1.835 -0.136 -1.172 -1.259
C 1.154 -0.673 -0.768 -9.832 -9.160 -1.219
C 2.142 0.013 -0.612 5.191 0.877 -10.839
C 0.632 -1.431 -2.043 7.047 -1.317 0.572
H 0.378 -4.215 2.030 -0.738 -3.501 -0.443
H 0.882 -2.731 2.558 -0.129 0.619 -0.218
H -0.465 -3.144 -0.129 -0.303 0.618 -0.340
H 0.702 -0.569 1.281 -1.129 -2.094 0.040
H -0.144 1.578 -0.340 1.919 0.314 -1.251
H -2.752 2.148 1.199 2.146 -0.530 -2.067
H -0.697 3.917 -0.490 -1.555 -0.262 1.879
H -2.368 4.292 -0.181 -2.068 0.583 -0.682
H 2.722 0.266 -1.684 -1.171 -0.444 3.115
H 2.358 0.471 0.138 3.025 5.086 8.724
H 0.868 -2.589 -2.030 -0.595 2.321 0.358
H 1.200 -1.063 -2.930 -0.303 -0.166 0.537
H -0.314 -1.258 -2.216 -4.988 0.681 -0.587